## Conformers of CC(C)N1CC[C@H](c2ccccc2)C1, computed (isolated molecules, atoms numbered as in the SMILES, hydrogens last, machine-learned potential, ±0.4 kJ/mol)

| conformer | shape | energy above the lowest (kJ/mol) |
| --- | --- | --- |
| 1 | C1-C2-N4-C5 59°; C6-C7-C8-C9 113° | 0.0 |
| 2 | C1-C2-N4-C5 177°; C6-C7-C8-C9 -52° | 2.1 |